Distorted molecules, computed positions (Å), displacements from the relaxed shape (Å), forces (eV/Å, ±0.009) and work on the way back, half of force times distance (eV). Atoms in the order of the SMILES, hydrogens last

**O=[N+]([O-])/N=C\C=C\C(F)F**

atom x y z dx dy dz Fx Fy Fz work
O1 0.097 2.941 1.359 0.055 -0.034 0.072 -1.986 0.061 -1.274 0.102
N2 0.992 2.209 1.093 -0.038 -0.069 -0.112 5.598 2.009 8.857 0.672
O3 1.839 1.817 2.150 0.154 0.010 0.041 -2.996 0.035 -3.578 0.304
N4 1.709 2.186 -0.041 0.183 0.144 0.081 -4.332 -6.293 -4.212 1.020
C5 1.031 0.984 -0.596 -0.005 -0.003 0.057 4.500 2.656 -1.767 0.066
C6 0.117 0.040 -0.001 0.039 -0.019 0.066 0.619 1.313 -1.184 0.039
C7 -0.316 -1.003 -0.708 0.028 0.003 0.044 0.218 0.214 1.592 -0.038
C8 -1.270 -1.930 -0.137 0.053 0.046 0.050 -0.236 -3.282 -1.751 0.126
F9 -0.844 -3.280 -0.118 -0.070 -0.064 0.053 0.493 1.736 0.286 0.065
F10 -2.351 -2.005 -0.909 0.065 0.030 0.081 -1.315 0.307 -1.896 0.115
H11 1.460 0.634 -1.592 0.069 -0.147 0.064 -0.511 0.891 1.361 0.040
H12 -0.269 0.308 0.922 0.018 0.059 -0.012 -0.721 -0.138 1.853 0.022
H13 -0.042 -1.191 -1.683 -0.048 0.028 0.073 0.796 -0.337 -1.920 0.094
H14 -1.716 -1.711 0.740 -0.067 0.016 -0.081 -0.127 0.827 3.630 0.136

Sum of the work: 2.761 eV. Energy above the relaxed shape: 3.159 eV

**N#CCC[C@H](N)c1ccccc1**

atom x y z dx dy dz Fx Fy Fz work
N1 -2.699 1.129 -2.386 0.102 0.014 -0.020 0.102 -1.044 1.074 0.013
C2 -2.560 0.455 -1.438 0.036 -0.022 -0.015 -0.042 2.099 -1.221 0.015
C3 -2.303 -0.296 -0.236 0.003 0.049 0.012 -0.630 -1.603 0.884 0.035
C4 -1.297 -1.483 -0.631 -0.035 -0.061 -0.088 2.383 5.808 6.375 0.499
C5 0.090 -0.893 -1.039 0.009 -0.032 -0.025 -1.200 2.579 2.940 0.083
N6 0.922 -1.931 -1.194 -0.060 0.064 0.031 4.521 -4.642 -2.962 0.330
C7 0.830 0.069 -0.025 0.168 -0.014 -0.035 -4.101 2.506 1.101 0.381
C8 0.477 1.536 -0.180 -0.127 0.076 0.013 2.507 -2.399 -0.619 0.254
C9 0.978 2.397 0.875 -0.101 0.058 0.098 -1.931 -2.826 -3.727 0.167
C10 1.511 1.906 1.970 -0.106 0.060 0.011 2.034 -3.859 3.173 0.206
C11 1.688 0.473 2.226 0.003 0.003 0.061 -0.146 1.595 0.915 -0.030
C12 1.243 -0.394 1.287 0.033 0.012 0.091 0.248 -1.675 -2.282 0.110
H13 -1.909 0.300 0.643 0.044 -0.014 0.098 -0.210 -0.408 -1.447 0.073
H14 -3.332 -0.656 0.113 -0.096 0.144 0.025 1.475 0.019 -0.430 0.075
H15 -1.065 -1.937 0.340 0.028 0.065 -0.025 -0.247 -0.389 -0.246 0.013
H16 -1.710 -2.142 -1.207 -0.061 -0.038 0.096 -2.089 -3.600 -3.883 0.054
H17 -0.063 -0.250 -1.822 0.034 0.036 0.109 -0.371 1.367 -2.641 0.126
H18 0.701 -2.481 -2.031 0.086 0.118 -0.082 -0.720 -0.274 0.525 0.069
H19 1.892 -1.703 -1.519 0.008 -0.039 0.026 -0.974 0.491 1.094 -0.001
H20 0.188 1.923 -1.261 0.006 0.077 -0.149 0.315 -0.744 2.650 0.225
H21 0.928 3.386 0.724 -0.099 -0.019 0.117 -0.253 3.513 -0.377 0.043
H22 1.959 2.503 2.712 -0.027 -0.022 -0.002 0.165 1.080 0.680 0.015
H23 2.111 0.026 3.176 0.004 -0.055 0.095 -0.528 1.134 -1.137 0.086
H24 1.368 -1.500 1.470 0.096 -0.025 0.124 -0.306 1.276 -0.441 0.058

Sum of the work: 2.899 eV. Energy above the relaxed shape: 2.871 eV

**CS[C@H]1C(=O)N[C@H]1CC#N**

atom x y z dx dy dz Fx Fy Fz work
C1 -2.490 1.753 -0.454 -0.037 -0.001 0.011 2.314 0.059 -0.274 0.044
S2 -0.846 1.500 0.390 0.032 -0.025 0.006 -1.020 0.375 -0.205 0.022
C3 -0.758 -0.276 0.166 -0.017 -0.025 0.014 0.024 0.568 -0.553 0.011
C4 -0.450 -0.696 -1.286 -0.008 0.027 -0.001 0.416 -0.717 0.299 0.011
O5 -1.008 -0.648 -2.344 0.001 0.011 -0.003 -0.137 0.207 -0.131 -0.001
N6 0.742 -1.264 -0.888 -0.009 -0.001 0.001 0.458 -0.166 -0.099 0.002
C7 0.623 -0.897 0.527 -0.005 -0.004 0.010 -0.365 0.439 -0.589 0.003
C8 1.705 0.048 1.030 -0.024 0.015 0.010 0.627 -0.611 -0.596 0.015
C9 2.986 -0.680 1.049 -0.025 -0.012 0.041 0.099 0.103 -0.434 0.011
N10 3.973 -1.280 0.965 -0.026 -0.013 0.002 -0.224 0.091 0.143 -0.002
H11 -2.360 1.447 -1.477 0.017 0.032 0.017 -0.175 -0.476 -0.296 0.012
H12 -3.251 1.249 0.061 -0.005 0.029 0.008 -0.988 -0.658 0.597 0.005
H13 -2.636 2.802 -0.480 0.028 -0.019 -0.039 -0.273 0.992 0.294 0.019
H14 -1.669 -0.735 0.538 -0.076 0.028 -0.061 0.207 -0.267 0.282 0.020
H15 1.448 -1.824 -1.376 0.004 -0.020 0.006 -0.517 0.468 0.281 0.005
H16 0.552 -1.730 1.181 0.020 0.022 -0.001 -0.116 -0.847 0.542 0.011
H17 1.782 0.909 0.374 -0.019 -0.004 -0.007 0.123 0.105 -0.047 0.001
H18 1.530 0.378 2.026 0.020 0.015 -0.009 -0.453 0.336 0.785 0.006

Sum of the work: 0.194 eV. Energy above the relaxed shape: 0.193 eV